Conformers, calculated (gas phase, atoms numbered as in the SMILES, hydrogens last, machine-learned potential, ±0.1 kcal/mol):

C[C@H]1CC[C@@H]1Cc1ccc2ccccc2c1:

| conformer | shape | ΔE (kcal/mol) |
| --- | --- | --- |
| 1 | C4-C5-C6-C7 -169°; C5-C6-C7-C8 -74° | 0.00 |
| 2 | C4-C5-C6-C7 69°; C5-C6-C7-C8 81° | 0.56 |
| 3 | C4-C5-C6-C7 68°; C5-C6-C7-C8 -90° | 0.80 |
| 4 | C4-C5-C6-C7 -56°; C5-C6-C7-C8 -87° | 0.94 |
| 5 | C4-C5-C6-C7 -53°; C5-C6-C7-C8 87° | 0.96 |

C[C@H]1CC[C@H]1N(C)[C@@H](C(=O)Nc1nc[nH]n1)P(C)C:

| conformer | shape | ΔE (kcal/mol) |
| --- | --- | --- |
| 1 | C4-C5-N6-C7 178°; C5-N6-C8-C9 151°; N6-C8-C9-O10 171°; C8-C9-N11-C12 -176°; C9-N11-C12-N13 170°; hydrogen bond N11-H···N6 2.06 Å | 0.00 |
| 2 | C4-C5-N6-C7 -59°; C5-N6-C8-C9 67°; N6-C8-C9-O10 66°; C8-C9-N11-C12 1°; C9-N11-C12-N13 -41° | 1.54 |
| 3 | C4-C5-N6-C7 -59°; C5-N6-C8-C9 63°; N6-C8-C9-O10 -93°; C8-C9-N11-C12 -177°; C9-N11-C12-N13 -178° | 2.87 |
| 4 | C4-C5-N6-C7 -58°; C5-N6-C8-C9 62°; N6-C8-C9-O10 -96°; C8-C9-N11-C12 -180°; C9-N11-C12-N13 49° | 4.02 |
| 5 | C4-C5-N6-C7 -60°; C5-N6-C8-C9 69°; N6-C8-C9-O10 76°; C8-C9-N11-C12 -178°; C9-N11-C12-N13 -37° | 5.23 |

C[C@H]1CC[C@@H]1N(C)[C@H](C(=O)Nc1nc[nH]n1)P(C)C:

| conformer | shape | ΔE (kcal/mol) |
| --- | --- | --- |
| 1 | C4-C5-N6-C7 -169°; C5-N6-C8-C9 -150°; N6-C8-C9-O10 -171°; C8-C9-N11-C12 179°; C9-N11-C12-N13 -179°; hydrogen bond N11-H···N6 2.07 Å | 0.00 |
| 2 | C4-C5-N6-C7 -168°; C5-N6-C8-C9 -149°; N6-C8-C9-O10 -178°; C8-C9-N11-C12 177°; C9-N11-C12-N13 45°; hydrogen bond N11-H···N6 2.09 Å | 1.11 |
| 3 | C4-C5-N6-C7 66°; C5-N6-C8-C9 -69°; N6-C8-C9-O10 90°; C8-C9-N11-C12 175°; C9-N11-C12-N13 -174° | 2.31 |
| 4 | C4-C5-N6-C7 -67°; C5-N6-C8-C9 -69°; N6-C8-C9-O10 150°; C8-C9-N11-C12 -180°; C9-N11-C12-N13 46°; hydrogen bond N11-H···N6 2.14 Å | 2.32 |
| 5 | C4-C5-N6-C7 -77°; C5-N6-C8-C9 52°; N6-C8-C9-O10 -86°; C8-C9-N11-C12 14°; C9-N11-C12-N13 -174° | 4.29 |

C[C@H]1CC[C@@H]1NC(=O)[C@H]1CCCCCCO1:

| conformer | shape | ΔE (kcal/mol) |
| --- | --- | --- |
| 1 | C4-C5-N6-C7 146°; C5-N6-C7-O8 -1°; N6-C7-C9-C10 -123° | 0.00 |
| 2 | C4-C5-N6-C7 160°; C5-N6-C7-O8 -3°; N6-C7-C9-C10 -121° | 0.04 |
| 3 | C4-C5-N6-C7 137°; C5-N6-C7-O8 -2°; N6-C7-C9-C10 -120°; hydrogen bond N6-H···O16 2.08 Å | 0.06 |
| 4 | C4-C5-N6-C7 -54°; C5-N6-C7-O8 1°; N6-C7-C9-C10 -122°; hydrogen bond N6-H···O16 2.03 Å | 0.93 |
| 5 | C4-C5-N6-C7 137°; C5-N6-C7-O8 -2°; N6-C7-C9-C10 -119° | 1.35 |

C[C@H]1CC[C@@H]1NC(=O)[C@@H]1CCCCCCO1:

| conformer | shape | ΔE (kcal/mol) |
| --- | --- | --- |
| 1 | C4-C5-N6-C7 137°; C5-N6-C7-O8 -1°; N6-C7-C9-C10 117°; hydrogen bond N6-H···O16 2.08 Å | 0.00 |
| 2 | C4-C5-N6-C7 -54°; C5-N6-C7-O8 1°; N6-C7-C9-C10 118°; hydrogen bond N6-H···O16 2.07 Å | 0.76 |
| 3 | C4-C5-N6-C7 -54°; C5-N6-C7-O8 1°; N6-C7-C9-C10 112°; hydrogen bond N6-H···O16 2.11 Å | 1.76 |
| 4 | C4-C5-N6-C7 -54°; C5-N6-C7-O8 1°; N6-C7-C9-C10 147° | 2.14 |
| 5 | C4-C5-N6-C7 150°; C5-N6-C7-O8 -3°; N6-C7-C9-C10 127° | 3.39 |

C[C@H]1CC[C@@H]1NCc1c(F)[nH]c(/C=N/OC(N)=O)c1C#N:

| conformer | shape | ΔE (kcal/mol) |
| --- | --- | --- |
| 1 | C4-C5-N6-C7 79°; C5-N6-C7-C8 -55°; N6-C7-C8-C9 111°; N11-C12-C13-N14 0°; C13-N14-O15-C16 -179° | 0.00 |
| 2 | C4-C5-N6-C7 71°; C5-N6-C7-C8 57°; N6-C7-C8-C9 -117°; N11-C12-C13-N14 0°; C13-N14-O15-C16 178° | 0.75 |
| 3 | C4-C5-N6-C7 68°; C5-N6-C7-C8 56°; N6-C7-C8-C9 -113°; N11-C12-C13-N14 0°; C13-N14-O15-C16 -178° | 1.47 |
| 4 | C4-C5-N6-C7 87°; C5-N6-C7-C8 -72°; N6-C7-C8-C9 -75°; N11-C12-C13-N14 0°; C13-N14-O15-C16 -180° | 1.69 |
| 5 | C4-C5-N6-C7 74°; C5-N6-C7-C8 -174°; N6-C7-C8-C9 -113°; N11-C12-C13-N14 -1°; C13-N14-O15-C16 -178° | 1.77 |